Vibrations, calculated (isolated molecules, harmonic):

**O/N=C\NCc1oc(O)cc1OC(F)(F)F, C7H7F3N2O4**

Harmonic vibrations (cm^-1): 14, 19, 38, 54, 62, 96, 145, 181, 186, 233, 257, 262, 323, 342, 366, 384, 446, 467, 531, 542, 566, 622, 635, 644, 660, 678, 718, 741, 743, 766, 844, 899, 912, 925, 930, 1010, 1088, 1142, 1171, 1205, 1221, 1234, 1260, 1280, 1309, 1310, 1328, 1359, 1377, 1398, 1465, 1474, 1493, 1684, 1716, 1732, 3068, 3119, 3202, 3297, 3608, 3831, 3865
Zero-point energy: 410 kJ/mol
Entropy at 298.15 K (vibrations below 60 cm^-1 counted as 60): 525.8 J/(mol K)
Rotational constants (GHz): 0.667, 0.336, 0.253

**N#CCSCC#N, C4H4N2S**

Harmonic vibrations (cm^-1): 46, 101, 143, 201, 285, 355, 361, 493, 507, 716, 759, 849, 920, 941, 959, 1201, 1224, 1267, 1284, 1456, 1463, 2294, 2294, 3071, 3072, 3134, 3135
Zero-point energy: 195 kJ/mol
Entropy at 298.15 K (vibrations below 60 cm^-1 counted as 60): 360.1 J/(mol K)
Rotational constants (GHz): 2.947, 1.704, 1.326

**N#CCC/C(O)=C/[C@H]1CO1, C7H9NO2**

Harmonic vibrations (cm^-1): 38, 46, 83, 134, 168, 254, 287, 338, 373, 446, 447, 553, 631, 690, 752, 781, 791, 837, 861, 894, 944, 976, 1007, 1043, 1088, 1106, 1165, 1179, 1193, 1201, 1251, 1279, 1351, 1372, 1389, 1428, 1454, 1478, 1485, 1525, 1744, 2296, 3060, 3078, 3121, 3122, 3133, 3142, 3203, 3226, 3584
Zero-point energy: 401 kJ/mol
Entropy at 298.15 K (vibrations below 60 cm^-1 counted as 60): 414.3 J/(mol K)
Rotational constants (GHz): 2.243, 0.856, 0.736

**N#CCC/C(O)=C\[C@H]1CO1, C7H9NO2**

Harmonic vibrations (cm^-1): 51, 66, 97, 149, 168, 233, 263, 334, 372, 395, 428, 470, 519, 620, 675, 763, 823, 828, 834, 906, 954, 982, 1005, 1048, 1094, 1107, 1174, 1177, 1185, 1229, 1249, 1276, 1294, 1363, 1370, 1421, 1457, 1478, 1486, 1528, 1747, 2297, 3068, 3076, 3113, 3120, 3124, 3132, 3178, 3224, 3829
Zero-point energy: 399 kJ/mol
Entropy at 298.15 K (vibrations below 60 cm^-1 counted as 60): 415.5 J/(mol K)
Rotational constants (GHz): 1.597, 1.248, 0.876

**O=[N+]([O-])c1ccc([C@H]2C=N2)cc1, C8H6N2O2**

Harmonic vibrations (cm^-1): 42, 58, 96, 150, 226, 256, 331, 383, 419, 466, 531, 536, 634, 656, 699, 720, 769, 775, 837, 850, 874, 880, 985, 998, 1007, 1033, 1040, 1124, 1134, 1199, 1216, 1275, 1319, 1345, 1382, 1387, 1452, 1537, 1584, 1650, 1654, 1702, 3156, 3188, 3201, 3229, 3235, 3236
Zero-point energy: 338 kJ/mol
Entropy at 298.15 K (vibrations below 60 cm^-1 counted as 60): 413.5 J/(mol K)
Rotational constants (GHz): 3.259, 0.479, 0.427

**N#Cc1ccc(CC(=O)NCc2cccs2)cc1, C14H12N2OS**

Harmonic vibrations (cm^-1): 18, 29, 45, 55, 64, 79, 114, 145, 186, 203, 265, 299, 330, 347, 404, 408, 432, 467, 511, 548, 553, 556, 573, 631, 652, 665, 678, 700, 716, 724, 762, 785, 830, 843, 854, 862, 872, 879, 920, 950, 974, 992, 1014, 1041, 1063, 1078, 1099, 1127, 1160, 1179, 1200, 1215, 1226, 1247, 1284, 1294, 1310, 1325, 1350, 1374, 1398, 1444, 1476, 1478, 1482, 1539, 1547, 1578, 1611, 1659, 1760, 2280, 3068, 3083, 3133, 3145, 3178, 3188, 3209, 3212, 3212, 3225, 3251, 3594
Zero-point energy: 606 kJ/mol
Entropy at 298.15 K (vibrations below 60 cm^-1 counted as 60): 539.4 J/(mol K)
Rotational constants (GHz): 0.536, 0.362, 0.263